# Reaction enthalpies from bond strengths (calculated, isolated molecules, 298.15 K, bond dissociation enthalpies in kcal/mol, from a machine-learned potential, ±0.5 kcal/mol)

CS(=O)(=O)c1cnn[nH]1 + chloromethane (CCl) -> Cc1nn[nH]c1S(C)(=O)=O + hydrogen chloride (Cl)
Broken: C-H in CS(=O)(=O)c1cnn[nH]1 120.7, C-Cl in chloromethane (CCl) 83.6
Formed: C-C in Cc1nn[nH]c1S(C)(=O)=O 114.5, H-Cl in hydrogen chloride (Cl) 103.0
ΔH = 204.3 - 217.5 = -13.2 kcal/mol